## Conformers of c1ccc(CCCNC2CC2)nc1, computed (gas phase, atoms numbered as in the SMILES, hydrogens last, ±0.1 kcal/mol)

conformer: shape | ΔE (kcal/mol)
1: C3-C4-C5-C6 85°; C4-C5-C6-C7 55°; C5-C6-C7-N8 54°; C6-C7-N8-C9 171°; C7-N8-C9-C10 -158° | 0.00
2: C3-C4-C5-C6 108°; C4-C5-C6-C7 -58°; C5-C6-C7-N8 -57°; C6-C7-N8-C9 -180°; C7-N8-C9-C10 -155° | 0.18
3: C3-C4-C5-C6 -83°; C4-C5-C6-C7 -55°; C5-C6-C7-N8 -52°; C6-C7-N8-C9 -58°; C7-N8-C9-C10 -151° | 0.52
4: C3-C4-C5-C6 110°; C4-C5-C6-C7 -61°; C5-C6-C7-N8 -59°; C6-C7-N8-C9 -75°; C7-N8-C9-C10 97° | 0.97
5: C3-C4-C5-C6 115°; C4-C5-C6-C7 -62°; C5-C6-C7-N8 -179°; C6-C7-N8-C9 -180°; C7-N8-C9-C10 88° | 1.64